**Isomers (calculated, isolated molecules, 298.15 K)**

C8H9N3O (±0.5 kcal/mol):

isomer: relative enthalpy (kcal/mol)
COc1ccc2nc(N)[nH]c2c1: 8.6
NCc1ccc2nc(O)[nH]c2c1: 0.0

C10H11NO4S (±0.3 kcal/mol):

CS(=O)(=O)[C@@H]1C(=O)N[C@@H]1Oc1ccccc1: 4.2
CS(=O)(=O)[C@@H]1C(=O)N[C@H]1Oc1ccccc1: 0.0

C15H25N3O3S2 (±0.3 kcal/mol):

C=C(/C=N\O)[C@@]1(/C=C(/[C@H]2CCCCN2)S(N)(=O)=O)CCCSC1: 7.7
C=C(/C=N/O)[C@@]1(/C=C(\[C@@H]2CCCCN2)S(N)(=O)=O)CCCSC1: 2.3
C=C(/C=N/O)[C@@]1(/C=C(\[C@H]2CCCCN2)S(N)(=O)=O)CCCSC1: 0.0

C11H10FNO4 (±0.7 kcal/mol):

C=C[C@@H](OC(=O)C[N+](=O)[O-])c1ccc(F)cc1: 97.4
C=C[C@@H](OC(=O)Cc1ccc(F)cc1)[N+](=O)[O-]: 94.5
O=C(/C=C/CF)OCc1ccc([N+](=O)[O-])cc1: 94.1
NC(=O)CC(=O)OC(=O)Cc1ccc(F)cc1: 0.0

C12H21BrN2O3 (±0.3 kcal/mol):

C[C@@H]1C[C@@H]2[C@@H](C1)[C@@](CO)(CCO)[C@@H](Br)N2C(N)=O: 12.3
C[C@@H]1C[C@@H]2[C@@H](C1)[C@](CO)(CCO)[C@@H](Br)N2C(N)=O: 10.8
C[C@@H]1C[C@H]2[C@H](C1)[C@@](CO)(CCO)[C@@H](Br)N2C(N)=O: 7.2
C[C@@H]1C[C@@H]2[C@H](C1)N(C(N)=O)[C@H](Br)[C@@]2(CO)CCO: 0.0

C14H19NO (±0.3 kcal/mol):

CN(/C=C\C1CCC1)COc1ccccc1: 3.3
CN(/C=C/C1CCC1)COc1ccccc1: 0.0

C18H30N4OS (±1 kcal/mol):

C1CC[C@@H]2C[C@@H](CC[C@H]3NCc4nsnc4O3)CCCN[C@@H]2CC1: 5.1
CO[C@@]1([C@@H](Nc2cncc(N)c2)SC)CCC[C@H]2CCCC[C@@H]2N1: 0.0

C16H28N2O (±0.3 kcal/mol):

C=CN1CCC[C@@H]2C[C@@H](CN[C@H]3C[C@@H]3CCO)C[C@H]21: 0.5
C=CN1CCC[C@@H]2C[C@@H](CN[C@H]3C[C@H]3CCO)C[C@H]21: 0.5
C=CN1CCC[C@@H]2C[C@@H](CN[C@H]3C[C@@H]3CCO)C[C@@H]21: 0.3
C=CN1CCC[C@@H]2C[C@@H](CN[C@@H]3C[C@@H]3CCO)C[C@@H]21: 0.0